Bonds broken and formed, computed (isolated molecules, 298.15 K, bond dissociation enthalpies in kcal/mol, ±0.5 kcal/mol):

CNc1ccnnc1 + CCl → C + CNc1cnnc(Cl)c1: ΔH -5.9 kcal/mol
  broken: H-C in CNc1ccnnc1 108.3, C-Cl in CCl 83.6
  formed: H-C in C 104.7, C-Cl in CNc1cnnc(Cl)c1 93.1